Reaction thermochemistry, computed (gas phase, 298.15 K, ±0.4 to 1 kcal/mol):

| reaction | type | reaction enthalpy (kcal/mol) | Gibbs energy of reaction (kcal/mol) |
| --- | --- | --- | --- |
| [SiH3]COCOCc1ccc(Cl)cc1 + chlorine, ClCl → [SiH3]COCOCc1ccc(Cl)c(Cl)c1 + hydrogen chloride, Cl | chlorination of the aromatic ring | -27.6 | -26.7 |
| c1ccc(CCOCOCc2cccs2)cc1 + chlorine, ClCl → Clc1csc(COCOCCc2ccccc2)c1 + hydrogen chloride, Cl | chlorination of the aromatic ring | -27.8 | -27.3 |
| BrCOCBr + ammonia, N → NCOCBr + hydrogen bromide, Br | exchange of bromine for amino | -0.5 | -0.8 |
| BrCOCC1CC1 + chlorine, ClCl → ClC1CC1COCBr + hydrogen chloride, Cl | chlorination of a saturated carbon | -27.2 | -27.1 |
| BrCOCCc1ccccc1 + nitric acid, O[N+](=O)[O-] → O=[N+]([O-])c1ccc(CCOCBr)cc1 + water, O | nitration of the aromatic ring with nitric acid | -30.8 | -28.9 |
| C#CCCOCC + methane, C → propyne, C#CC + diethyl ether, CCOCC | exchange of groups with methane | 1.8 | 1.2 |
| C#CCCOCC(=O)O → C#CCCOC + carbon dioxide, O=C=O | loss of carbon dioxide | -7.5 | -18.1 |
| C#CCCOCC=O + water, O → C#CCCOCC(O)O | hydration of the carbonyl group | -9.3 | 2.9 |
| C#CCCOCNC(C)=O + chlorine, ClCl → C#CCCOC(Cl)NC(C)=O + hydrogen chloride, Cl | chlorination of a saturated carbon | -31.6 | -31.0 |
| C#CCCOCOC + methane, C → ethylacetylene, C#CCC + COCOC | exchange of groups with methane | 5.3 | 3.9 |
| C#CCOCBr + methane, C → acetylene, C#C + CCOCBr | exchange of groups with methane | 3.2 | 2.9 |
| C#CCOCC#N + chlorine, ClCl → C#CCOC(Cl)C#N + hydrogen chloride, Cl | chlorination of a saturated carbon | -26.4 | -25.8 |